**Calculated reaction thermochemistry (isolated molecules, 298.15 K, machine-learned potential, ±3 kJ/mol)**

{"reaction": "C=CCOC(=O)CS + chlorine, ClCl → C=CC(Cl)OC(=O)CS + hydrogen chloride, Cl", "heat_of_reaction_kj_per_mol": -123.3}
{"reaction": "C=CCOC(=O)CS + bromine, BrBr → O=C(CS)OCC(Br)CBr", "heat_of_reaction_kj_per_mol": -121.9}
{"reaction": "C=CCOC(=O)CS + hydrogen bromide, Br → CC(Br)COC(=O)CS", "heat_of_reaction_kj_per_mol": -84.6}
{"reaction": "C=CCOC(=O)CS + 1,3-butadiene, C=CC=C → O=C(CS)OCC1CC=CCC1", "heat_of_reaction_kj_per_mol": -173.0}
{"reaction": "C=CCOC(=O)CSC + hydrogen peroxide, OO → C=CCOC(=O)CS(C)=O + water, O", "heat_of_reaction_kj_per_mol": -212.2}
{"reaction": "C=CCOC(=O)CSC + chlorine, ClCl → C=CC(Cl)OC(=O)CSC + hydrogen chloride, Cl", "heat_of_reaction_kj_per_mol": -122.2}
{"reaction": "C=CCOC(=O)CSC + bromine, BrBr → CSCC(=O)OCC(Br)CBr", "heat_of_reaction_kj_per_mol": -118.0}
{"reaction": "C=CCOC(=O)CSC + hydrogen chloride, Cl → CSCC(=O)OCCCCl", "heat_of_reaction_kj_per_mol": -68.2}
{"reaction": "CC#CCC(=O)OC + water, O → CC#CCC(=O)O + methanol, CO", "heat_of_reaction_kj_per_mol": 20.6}
{"reaction": "CC#CCC(=O)OC + methane, C → CC#CCC + methyl formate, COC=O", "heat_of_reaction_kj_per_mol": 29.0}
{"reaction": "CC#CCC(=O)OC + hydrogen, [H][H] → CC=CCC(=O)OC", "heat_of_reaction_kj_per_mol": -168.9}
{"reaction": "CC#CCC(=O)OC + chlorine, ClCl → CC#CC(Cl)C(=O)OC + hydrogen chloride, Cl", "heat_of_reaction_kj_per_mol": -96.8}
{"reaction": "CC(=O)CC(=O)OCO + methane, C → 2-butanone, CCC(C)=O + O=COCO", "heat_of_reaction_kj_per_mol": 30.9}
{"reaction": "CC(=O)CC(=O)OCO + methylamine, CN → CN=C(C)CC(=O)OCO + water, O", "heat_of_reaction_kj_per_mol": -6.6}
{"reaction": "CC(=O)CC(=O)OCO + hydroxylamine, NO → CC(CC(=O)OCO)=NO + water, O", "heat_of_reaction_kj_per_mol": -48.9}
{"reaction": "CC(=O)CC(=O)OCO + methanol, CO → COC(C)(O)CC(=O)OCO", "heat_of_reaction_kj_per_mol": -52.6}
{"reaction": "CC(=O)CC(=O)OCS + chlorine, ClCl → O=C(CCl)CC(=O)OCS + hydrogen chloride, Cl", "heat_of_reaction_kj_per_mol": -106.1}
{"reaction": "CC(=O)CC(=O)OCS + hydrogen, [H][H] → CC(O)CC(=O)OCS", "heat_of_reaction_kj_per_mol": -74.2}
{"reaction": "CC(=O)CC(=O)OCS + hydroxylamine, NO → CC(CC(=O)OCS)=NO + water, O", "heat_of_reaction_kj_per_mol": -48.7}
{"reaction": "CC(=O)CC(=O)OCS + methanol, CO → COC(C)(O)CC(=O)OCS", "heat_of_reaction_kj_per_mol": -53.1}
{"reaction": "CC(=O)COC(=O)CN + hydrogen cyanide, C#N → CC(O)(C#N)COC(=O)CN", "heat_of_reaction_kj_per_mol": -54.0}
{"reaction": "CC(=O)COC(=O)CN + methane, C → CC(=O)COC=O + ethylamine, CCN", "heat_of_reaction_kj_per_mol": 40.4}
{"reaction": "CC(=O)COC(=O)CN + chlorine, ClCl → CC(=O)C(Cl)OC(=O)CN + hydrogen chloride, Cl", "heat_of_reaction_kj_per_mol": -113.4}
{"reaction": "CC(=O)COC(=O)CN + methanol, CO → COC(C)(O)COC(=O)CN", "heat_of_reaction_kj_per_mol": -40.0}
{"reaction": "CC(=O)COC(=O)CS + chlorine, ClCl → CC(=O)C(Cl)OC(=O)CS + hydrogen chloride, Cl", "heat_of_reaction_kj_per_mol": -109.0}
{"reaction": "CC(=O)COC(=O)CS + chlorine, ClCl → CC(=O)COC(=O)C(S)Cl + hydrogen chloride, Cl", "heat_of_reaction_kj_per_mol": -102.6}
{"reaction": "CC(=O)COC(=O)CS + methanol, CO → COC(C)(O)COC(=O)CS", "heat_of_reaction_kj_per_mol": -43.0}
{"reaction": "CC(=O)COC(=O)CS + water, O → CC(O)(O)COC(=O)CS", "heat_of_reaction_kj_per_mol": -30.5}
{"reaction": "CC(C)CC(=O)OCF + chlorine, ClCl → CC(C)C(Cl)C(=O)OCF + hydrogen chloride, Cl", "heat_of_reaction_kj_per_mol": -109.5}
{"reaction": "CC(C)CC(=O)OCF + water, O → CC(C)CC(=O)O + OCF", "heat_of_reaction_kj_per_mol": -0.3}
{"reaction": "CC(C)CC(=O)OCF + chlorine, ClCl → CC(C)(Cl)CC(=O)OCF + hydrogen chloride, Cl", "heat_of_reaction_kj_per_mol": -133.0}
{"reaction": "CC(C)CC(=O)OCF + methane, C → CCC(C)C + O=COCF", "heat_of_reaction_kj_per_mol": 47.0}